**Conformers, calculated (gas phase, atoms numbered as in the SMILES, hydrogens last, ±0.1 kcal/mol)**

CC[C@](C)(CN[C@@]12CCC[C@@H]1OCOC2)C1(C(F)(F)OC)CC1:

| conformer | shape | energy above the lowest (kcal/mol) |
| --- | --- | --- |
| 1 | C1-C2-C3-C4 171°; C2-C3-C5-N6 57°; C3-C5-N6-C7 -168°; C5-N6-C7-C8 76°; C2-C3-C16-C17 -153°; N6 on C7 equatorial; C8 on C7 axial; C10 on C11 equatorial | 0.00 |
| 2 | C1-C2-C3-C4 -67°; C2-C3-C5-N6 61°; C3-C5-N6-C7 -160°; C5-N6-C7-C8 -20°; C2-C3-C16-C17 71°; N6 on C7 equatorial; C8 on C7 axial; C10 on C11 equatorial | 0.83 |
| 3 | C1-C2-C3-C4 -44°; C2-C3-C5-N6 65°; C3-C5-N6-C7 149°; C5-N6-C7-C8 -71°; C2-C3-C16-C17 -157°; N6 on C7 axial; C8 on C7 equatorial; C10 on C11 axial | 1.46 |
| 4 | C1-C2-C3-C4 39°; C2-C3-C5-N6 57°; C3-C5-N6-C7 161°; C5-N6-C7-C8 179°; C2-C3-C16-C17 41°; N6 on C7 axial; C8 on C7 equatorial; C10 on C11 axial | 5.27 |

N#CN1CCC(N)CC1:

| conformer | shape | energy above the lowest (kcal/mol) |
| --- | --- | --- |
| 1 | C5-C6-N7-H15 -61° | 0.00 |
| 2 | C5-C6-N7-H15 -179° | 0.11 |
| 3 | C5-C6-N7-H15 -61° | 0.19 |
| 4 | C5-C6-N7-H15 64° | 0.25 |
| 5 | C5-C6-N7-H15 57° | 1.69 |

C[C@H](c1ccsc1)[C@H]1CSCN1:

| conformer | shape | energy above the lowest (kcal/mol) |
| --- | --- | --- |
| 1 | C1-C2-C3-C4 150°; C1-C2-C8-C9 58° | 0.00 |
| 2 | C1-C2-C3-C4 -38°; C1-C2-C8-C9 61° | 0.04 |
| 3 | C1-C2-C3-C4 -61°; C1-C2-C8-C9 178° | 0.13 |
| 4 | C1-C2-C3-C4 128°; C1-C2-C8-C9 176° | 0.77 |
| 5 | C1-C2-C3-C4 -67°; C1-C2-C8-C9 -77° | 1.48 |

C[C@H](c1ccsc1)[C@@H]1CSCN1:

| conformer | shape | energy above the lowest (kcal/mol) |
| --- | --- | --- |
| 1 | C1-C2-C3-C4 -45°; C1-C2-C8-C9 -166° | 0.00 |
| 2 | C1-C2-C3-C4 140°; C1-C2-C8-C9 -169° | 0.03 |
| 3 | C1-C2-C3-C4 166°; C1-C2-C8-C9 70° | 1.16 |
| 4 | C1-C2-C3-C4 -64°; C1-C2-C8-C9 -57° | 1.32 |
| 5 | C1-C2-C3-C4 -44°; C1-C2-C8-C9 67° | 1.66 |